Computed geometry (gas phase, Å, at the energy minimum):

11
C4HClN4S
N -0.6446 -2.7366 0.5787
C 0.2068 1.6850 -0.4278
N -1.0597 1.4895 -0.8437
C 0.4041 -0.5383 0.3141
Cl 2.5966 1.0191 0.6665
N -1.6328 0.3136 -0.7068
C 0.9911 0.7072 0.1597
S 0.9077 -2.0270 0.9504
N -1.4455 -1.9335 0.0365
H 0.5939 2.6815 -0.5816
C -0.9174 -0.6605 -0.1461

Structure: Clc1cnnc2nnsc12

9
C3H2ClN3
N 0.3232 -0.7651 1.3162
H 2.1382 -0.0063 0.7230
C 1.0873 -0.0778 0.4860
N -0.9823 -0.8725 1.0474
N -0.7316 0.4363 -0.9353
C -1.4389 -0.2802 -0.0446
H -2.4968 -0.3871 -0.2352
Cl 1.5601 1.4234 -1.7058
C 0.5408 0.5294 -0.6517

Structure: Clc1cnncn1

37
C15H16ClN3O2
O 1.8637 0.9186 -0.7479
C -2.6540 0.3327 0.4321
C 2.7302 0.9554 -3.0712
N -4.4889 0.9559 -0.7404
H 1.0968 -2.2646 3.1604
H -1.7280 0.3972 2.3124
Cl 4.6835 0.8905 -5.0774
C 0.5228 1.0000 -1.2280
H 1.6421 -0.6902 1.2848
C -1.7989 -0.3140 1.4764
H 5.9104 0.6709 -2.1692
C -0.4292 -0.3359 0.7733
C -1.8415 1.1102 -0.4169
H -1.0836 -1.3906 3.8854
H -2.2112 -2.4016 1.2299
C 0.6667 -0.6658 1.7685
H 0.7044 0.1131 2.5366
C 0.3472 -2.0215 2.4068
H 1.8697 1.0505 -3.7058
N -2.3418 1.8051 -1.4099
H -4.1716 2.2174 -2.3042
C 4.1067 0.8662 -3.4685
C -2.1501 -1.6742 2.0441
C 2.7786 0.8935 -1.7151
H -3.1237 -1.6534 2.5327
O 4.0346 0.7750 -1.2524
C -3.6863 1.6759 -1.5051
C -0.3905 0.9795 -0.0274
N -3.9561 0.2512 0.2817
H 0.3191 0.1464 -1.8817
H -1.2415 -3.0730 3.4212
C 4.8580 0.7602 -2.3520
H -0.1246 1.8127 0.6336
H 0.3898 1.9186 -1.8028
H 0.4191 -2.7923 1.6336
C -1.0495 -2.0732 3.0312
H -0.4726 -1.1463 0.0313

Structure: Clc1coc(OC[C@H]2c3ncnnc3[C@H]3CCCC[C@H]23)c1